# Bond lengths and angles (calculated, gas phase, atoms numbered as in the SMILES, hydrogens last)

## CN(C)c1cc(C(=O)CN(O)[C@H]2C[C@@H](Br)NCO2)n(C(=O)O)n1

bond	length (Å)
C1-N2	1.450
N2-C3	1.450
N2-C4	1.371
C4:C5	1.428
C5:C6	1.366
C6-C7	1.497
C7=O8	1.210
C7-C9	1.517
C9-N10	1.460
N10-O11	1.421
N10-C12	1.448
C12-C13	1.523
C13-C14	1.518
C14-Br15	2.000
C14-N16	1.419
N16-C17	1.426
C17-O18	1.430
C6:N19	1.363
N19-C20	1.398
C20=O21	1.199
C20-O22	1.325
N19:N23	1.369
N23:C4	1.325
O18-C12	1.427

angle	value (degrees)
C1-N2-C3	115.0
C1-N2-C4	115.9
C3-N2-C4	116.6
N2-C4-C5	127.4
N2-C4-N23	121.6
C5-C4-N23	111.0
C4-C5-C6	105.3
C5-C6-C7	126.3
C5-C6-N19	106.7
C7-C6-N19	127.0
C6-C7-O8	118.4
C6-C7-C9	121.3
O8-C7-C9	120.1
C7-C9-N10	112.6

## CN(C)c1cc(C(C)(C)C)cc(P(C)C)n1

bond	length (Å)
C1-N2	1.451
N2-C3	1.446
N2-C4	1.377
C4:C5	1.415
C5:C6	1.381
C6-C7	1.522
C7-C8	1.526
C7-C9	1.533
C7-C10	1.532
C6:C11	1.405
C11:C12	1.382
C12-P13	1.842
P13-C14	1.837
P13-C15	1.837
C12:N16	1.344
N16:C4	1.333

angle	value (degrees)
C1-N2-C3	116.3
C1-N2-C4	117.7
C3-N2-C4	118.9
N2-C4-C5	121.0
N2-C4-N16	116.9
C5-C4-N16	122.2
C4-C5-C6	119.7
C5-C6-C7	122.8
C5-C6-C11	117.4
C7-C6-C11	119.8
C6-C7-C8	112.5
C6-C7-C9	108.8
C6-C7-C10	109.2
C8-C7-C9	108.4

## CN(C)c1cc(C(C)(C)C/C=N/O)sn1

bond	length (Å)
C1-N2	1.451
N2-C3	1.450
N2-C4	1.380
C4:C5	1.434
C5:C6	1.366
C6-C7	1.509
C7-C8	1.526
C7-C9	1.531
C7-C10	1.547
C10-C11	1.491
C11=N12	1.273
N12-O13	1.405
C6:S14	1.716
S14:N15	1.651
N15:C4	1.321

angle	value (degrees)
C1-N2-C3	114.6
C1-N2-C4	115.8
C3-N2-C4	117.0
N2-C4-C5	124.1
N2-C4-N15	120.2
C5-C4-N15	115.7
C4-C5-C6	111.1
C5-C6-C7	129.0
C5-C6-S14	108.1
C7-C6-S14	122.8
C6-C7-C8	110.5
C6-C7-C9	109.8
C6-C7-C10	109.4
C8-C7-C9	109.3

## CN(C)c1cc(C(F)(F)F)c(/C=N\O)cc1S(C)(=O)=O

bond	length (Å)
C1-N2	1.455
N2-C3	1.466
N2-C4	1.415
C4:C5	1.396
C5:C6	1.388
C6-C7	1.508
C7-F8	1.334
C7-F9	1.336
C7-F10	1.342
C6:C11	1.401
C11-C12	1.476
C12=N13	1.280
N13-O14	1.394
C11:C15	1.396
C15:C16	1.388
C16-S17	1.784
S17-C18	1.762
S17=O19	1.433
S17=O20	1.433
C16:C4	1.405

angle	value (degrees)
C1-N2-C3	110.2
C1-N2-C4	114.6
C3-N2-C4	112.8
N2-C4-C5	121.8
N2-C4-C16	120.9
C5-C4-C16	117.3
C4-C5-C6	121.5
C5-C6-C7	118.4
C5-C6-C11	121.2
C7-C6-C11	120.4
C6-C7-F8	112.2
C6-C7-F9	111.8
C6-C7-F10	111.4
F8-C7-F9	107.2

## CN(C)c1cc([C@H](O)c2ncon2)c(P(C)C)[nH]1

bond	length (Å)
C1-N2	1.459
N2-C3	1.452
N2-C4	1.397
C4:C5	1.377
C5:C6	1.424
C6-C7	1.503
C7-O8	1.410
C7-C9	1.503
C9:N10	1.382
N10:C11	1.289
C11:O12	1.330
O12:N13	1.407
C6:C14	1.381
C14-P15	1.798
P15-C16	1.838
P15-C17	1.835
C14:N18	1.387
N18:C4	1.366
N13:C9	1.301

angle	value (degrees)
C1-N2-C3	111.2
C1-N2-C4	113.8
C3-N2-C4	112.7
N2-C4-C5	131.8
N2-C4-N18	120.2
C5-C4-N18	107.9
C4-C5-C6	107.1
C5-C6-C7	124.0
C5-C6-C14	108.2
C7-C6-C14	127.6
C6-C7-O8	115.1
C6-C7-C9	109.7
O8-C7-C9	110.0
C7-C9-N10	122.9

## CN(C)c1cc([C@H](S)P(C)C)c(S(N)(=O)=O)cc1/C=N\O

bond	length (Å)
C1-N2	1.461
N2-C3	1.451
N2-C4	1.405
C4:C5	1.396
C5:C6	1.394
C6-C7	1.504
C7-S8	1.827
C7-P9	1.878
P9-C10	1.834
P9-C11	1.832
C6:C12	1.405
C12-S13	1.773
S13-N14	1.639
S13=O15	1.423
S13=O16	1.427
C12:C17	1.391
C17:C18	1.392
C18-C19	1.469
C19=N20	1.280
N20-O21	1.398
C18:C4	1.410

angle	value (degrees)
C1-N2-C3	110.7
C1-N2-C4	114.9
C3-N2-C4	116.3
N2-C4-C5	121.7
N2-C4-C18	119.3
C5-C4-C18	119.0
C4-C5-C6	122.6
C5-C6-C7	119.3
C5-C6-C12	117.6
C7-C6-C12	123.1
C6-C7-S8	108.9
C6-C7-P9	117.0
S8-C7-P9	110.0
C7-P9-C10	103.8